Reaction enthalpies from bond strengths, computed (gas phase, 298.15 K, bond dissociation enthalpies in kcal/mol, machine-learned potential, ±0.6 kcal/mol)

CS(=O)(=O)c1cc2cccc(F)c2[nH]1 + water (O) -> CS(=O)(=O)O + Fc1cccc2cc[nH]c12
Broken: S-C in CS(=O)(=O)c1cc2cccc(F)c2[nH]1 88.4, O-H in water (O) 118.6
Formed: S-O in CS(=O)(=O)O 90.4, C-H in Fc1cccc2cc[nH]c12 119.4
ΔH = 207.0 - 209.8 = -2.8 kcal/mol